# Computed reaction enthalpies from bond strengths (isolated molecules, 298.15 K, bond dissociation enthalpies in kcal/mol, from a machine-learned potential, ±0.6 kcal/mol)

CCc1cccc2cc(F)[nH]c12 + Cl → CCc1cccc2c(Cl)c(F)[nH]c12 + [H][H]: ΔH 18.6 kcal/mol
  broken: C-H in CCc1cccc2cc(F)[nH]c12 121.6, Cl-H in Cl 103.0
  formed: C-Cl in CCc1cccc2c(Cl)c(F)[nH]c12 101.9, H-H in [H][H] 104.1